Tautomeric equilibria (computed, gas phase, 298.15 K, machine-learned potential, ±0.4 kcal/mol)

tautomer A	tautomer B	ΔH (A to B) (kcal/mol)	ΔG (A to B) (kcal/mol)
c1cc2nc[nH]c2nn1	c1nc2cc[nH]nc-2n1	5.8	5.9
c1cc2nc[nH]c2nn1	c1cc2ncnc-2[nH]n1	3.0	3.1
c1cc2nc[nH]c2nn1	c1cc2[nH]cnc2nn1	3.6	3.6